Calculated proton affinities (isolated molecules, 298.15 K, ±0.6 kcal/mol):

CC(C)c1cc2cccc(C=O)c2[nH]1:

ion formed: atom, proton affinity (kcal/mol)
CC(C)c1cc2cccc(C=[OH+])c2[nH]1: O, 210.0

CC(C)c1cc2cccc(CN)c2[nH]1:

CC(C)c1cc2cccc(C[NH3+])c2[nH]1: N, 220.3